**Conformers, computed (gas phase, atoms numbered as in the SMILES, hydrogens last, ±0.1 kcal/mol)**

CC(=O)/C=C/C=N/CN

conformer: shape | relative energy (kcal/mol)
1: C1-C2-C4-C5 0°; C4-C5-C6-N7 -180°; C6-N7-C8-N9 124°; N7-C8-N9-H18 -60° | 0.00
2: C1-C2-C4-C5 180°; C4-C5-C6-N7 179°; C6-N7-C8-N9 -126°; N7-C8-N9-H18 60° | 0.94
3: C1-C2-C4-C5 0°; C4-C5-C6-N7 180°; C6-N7-C8-N9 -123°; N7-C8-N9-H18 -58° | 2.38
4: C1-C2-C4-C5 0°; C4-C5-C6-N7 0°; C6-N7-C8-N9 179°; N7-C8-N9-H18 58° | 4.40

C=C(C)CSCNC(C)=O

1: C1-C2-C4-S5 -108°; C2-C4-S5-C6 77°; C4-S5-C6-N7 79°; S5-C6-N7-C8 -109°; C6-N7-C8-C9 177° | 0.00
2: C1-C2-C4-S5 -124°; C2-C4-S5-C6 90°; C4-S5-C6-N7 -67°; S5-C6-N7-C8 106°; C6-N7-C8-C9 -174° | 1.01
3: C1-C2-C4-S5 105°; C2-C4-S5-C6 166°; C4-S5-C6-N7 65°; S5-C6-N7-C8 -102°; C6-N7-C8-C9 173° | 2.18
4: C1-C2-C4-S5 106°; C2-C4-S5-C6 160°; C4-S5-C6-N7 65°; S5-C6-N7-C8 -103°; C6-N7-C8-C9 177° | 2.24
5: C1-C2-C4-S5 -108°; C2-C4-S5-C6 -167°; C4-S5-C6-N7 69°; S5-C6-N7-C8 -107°; C6-N7-C8-C9 174° | 2.33

COC(=O)[C@H](N)C#N

1: C1-O2-C3-O4 3°; O2-C3-C5-N6 -155°; C3-C5-N6-H13 -45° | 0.00
2: C1-O2-C3-O4 2°; O2-C3-C5-N6 -176°; C3-C5-N6-H13 -61° | 0.52
3: C1-O2-C3-O4 0°; O2-C3-C5-N6 50°; C3-C5-N6-H13 179° | 1.12
4: C1-O2-C3-O4 1°; O2-C3-C5-N6 160°; C3-C5-N6-H13 36° | 1.34
5: C1-O2-C3-O4 0°; O2-C3-C5-N6 -32°; C3-C5-N6-H13 52° | 2.82

CC(=O)c1ccncc1C(C)(C)C

1: C1-C2-C4-C5 -67°; C8-C9-C10-C11 134° | 0.00
2: C1-C2-C4-C5 -89°; C8-C9-C10-C11 -52° | 1.79

COCc1cccnc1Cl

1: C1-O2-C3-C4 180°; O2-C3-C4-C5 0° | 0.00
2: C1-O2-C3-C4 -80°; O2-C3-C4-C5 -15° | 0.89
3: C1-O2-C3-C4 69°; O2-C3-C4-C5 -106° | 2.22

CC#C[C@H](O)C(=O)CC(=O)OC

1: C3-C4-O5-H17 -128°; C3-C4-C6-O7 132°; C4-C6-C8-C9 -33°; C6-C8-C9-O10 -39°; C8-C9-O11-C12 179°; hydrogen bond O5-H···O7 2.00 Å | 0.00
2: C3-C4-O5-H17 -126°; C3-C4-C6-O7 130°; C4-C6-C8-C9 -52°; C6-C8-C9-O10 -17°; C8-C9-O11-C12 178°; hydrogen bond O5-H···O7 1.99 Å | 0.14
3: C3-C4-O5-H17 -127°; C3-C4-C6-O7 133°; C4-C6-C8-C9 -15°; C6-C8-C9-O10 132°; C8-C9-O11-C12 178°; hydrogen bond O5-H···O7 1.99 Å | 0.56
4: C3-C4-O5-H17 -111°; C3-C4-C6-O7 117°; C4-C6-C8-C9 -97°; C6-C8-C9-O10 -144°; C8-C9-O11-C12 180°; hydrogen bond O5-H···O7 2.01 Å | 0.66
5: C3-C4-O5-H17 -119°; C3-C4-C6-O7 123°; C4-C6-C8-C9 -54°; C6-C8-C9-O10 138°; C8-C9-O11-C12 -178°; hydrogen bond O5-H···O7 1.99 Å | 0.99